**Conformers (computed, isolated molecules, atoms numbered as in the SMILES, hydrogens last, machine-learned potential, ±0.1 kcal/mol)**

**CC(C)(COC(F)(F)F)[C@@]12COC[C@@H]1CCC[C@](C)(Cl)C2**

| conformer | shape | ΔE (kcal/mol) |
| --- | --- | --- |
| 1 | C1-C2-C4-O5 64°; C2-C4-O5-C6 -177°; C4-O5-C6-F7 62°; C1-C2-C10-C11 72° | 0.00 |
| 2 | C1-C2-C4-O5 177°; C2-C4-O5-C6 -171°; C4-O5-C6-F7 -56°; C1-C2-C10-C11 55° | 0.94 |
| 3 | C1-C2-C4-O5 -61°; C2-C4-O5-C6 179°; C4-O5-C6-F7 60°; C1-C2-C10-C11 68° | 1.33 |
| 4 | C1-C2-C4-O5 56°; C2-C4-O5-C6 -170°; C4-O5-C6-F7 64°; C1-C2-C10-C11 -170° | 1.33 |
| 5 | C1-C2-C4-O5 -52°; C2-C4-O5-C6 176°; C4-O5-C6-F7 59°; C1-C2-C10-C11 -50° | 1.49 |

**CC(C)(COC(F)(F)F)[C@@]12COC[C@H]1CCC[C@@](C)(Cl)C2**

| conformer | shape | ΔE (kcal/mol) |
| --- | --- | --- |
| 1 | C1-C2-C4-O5 178°; C2-C4-O5-C6 176°; C4-O5-C6-F7 59°; C1-C2-C10-C11 -155° | 0.00 |
| 2 | C1-C2-C4-O5 49°; C2-C4-O5-C6 -169°; C4-O5-C6-F7 -58°; C1-C2-C10-C11 173° | 0.32 |
| 3 | C1-C2-C4-O5 -59°; C2-C4-O5-C6 -174°; C4-O5-C6-F7 -177°; C1-C2-C10-C11 171° | 0.38 |
| 4 | C1-C2-C4-O5 -50°; C2-C4-O5-C6 164°; C4-O5-C6-F7 56°; C1-C2-C10-C11 -40° | 1.35 |

**CC(C)(COC(F)(F)F)[C@@]12COC[C@H]1CCC[C@](C)(Cl)C2**

| conformer | shape | ΔE (kcal/mol) |
| --- | --- | --- |
| 1 | C1-C2-C4-O5 56°; C2-C4-O5-C6 -175°; C4-O5-C6-F7 63°; C1-C2-C10-C11 52° | 0.00 |
| 2 | C1-C2-C4-O5 163°; C2-C4-O5-C6 -161°; C4-O5-C6-F7 -56°; C1-C2-C10-C11 -66° | 0.27 |
| 3 | C1-C2-C4-O5 49°; C2-C4-O5-C6 -169°; C4-O5-C6-F7 -58°; C1-C2-C10-C11 173° | 0.35 |
| 4 | C1-C2-C4-O5 178°; C2-C4-O5-C6 179°; C4-O5-C6-F7 60°; C1-C2-C10-C11 -71° | 0.47 |
| 5 | C1-C2-C4-O5 56°; C2-C4-O5-C6 -175°; C4-O5-C6-F7 -178°; C1-C2-C10-C11 -67° | 0.93 |

**C[C@@]1(Cl)CCCC[C@@H](CNc2ccc3ccccc3c2O)C1**

| conformer | shape | ΔE (kcal/mol) |
| --- | --- | --- |
| 1 | C7-C8-C9-N10 -58°; C8-C9-N10-C11 174°; C9-N10-C11-C12 80°; C19-C20-O21-H44 173° | 0.00 |
| 2 | C7-C8-C9-N10 69°; C8-C9-N10-C11 172°; C9-N10-C11-C12 78°; C19-C20-O21-H44 174° | 0.35 |
| 3 | C7-C8-C9-N10 177°; C8-C9-N10-C11 60°; C9-N10-C11-C12 46°; C19-C20-O21-H44 -177° | 0.59 |
| 4 | C7-C8-C9-N10 -66°; C8-C9-N10-C11 179°; C9-N10-C11-C12 84°; C19-C20-O21-H44 172° | 0.64 |
| 5 | C7-C8-C9-N10 -176°; C8-C9-N10-C11 174°; C9-N10-C11-C12 79°; C19-C20-O21-H44 174° | 1.25 |

**C[C@@]1(Cl)CCCC[C@H](CNc2ccc3ccccc3c2O)C1**

| conformer | shape | ΔE (kcal/mol) |
| --- | --- | --- |
| 1 | C7-C8-C9-N10 170°; C8-C9-N10-C11 91°; C9-N10-C11-C12 50°; C19-C20-O21-H44 -178° | 0.00 |
| 2 | C7-C8-C9-N10 -65°; C8-C9-N10-C11 172°; C9-N10-C11-C12 80°; C19-C20-O21-H44 173° | 1.37 |
| 3 | C7-C8-C9-N10 61°; C8-C9-N10-C11 54°; C9-N10-C11-C12 40°; C19-C20-O21-H44 -9° | 1.52 |
| 4 | C7-C8-C9-N10 169°; C8-C9-N10-C11 -171°; C9-N10-C11-C12 79°; C19-C20-O21-H44 178° | 1.67 |
| 5 | C7-C8-C9-N10 63°; C8-C9-N10-C11 -173°; C9-N10-C11-C12 -12°; C19-C20-O21-H44 164° | 1.83 |

**C[C@@]1(Cl)CCCCC[C@@H]1Oc1nncc(C(F)F)n1**

| conformer | shape | ΔE (kcal/mol) |
| --- | --- | --- |
| 1 | C8-C9-O10-C11 87°; C9-O10-C11-N12 -2°; C14-C15-C16-F17 -75° | 0.00 |
| 2 | C8-C9-O10-C11 124°; C9-O10-C11-N12 2°; C14-C15-C16-F17 57° | 0.51 |
| 3 | C8-C9-O10-C11 77°; C9-O10-C11-N12 -180°; C14-C15-C16-F17 99° | 0.63 |
| 4 | C8-C9-O10-C11 81°; C9-O10-C11-N12 -1°; C14-C15-C16-F17 -44° | 0.91 |
| 5 | C8-C9-O10-C11 87°; C9-O10-C11-N12 -4°; C14-C15-C16-F17 57° | 1.06 |